Bond dissociation enthalpies, calculated (isolated molecules, 298.15 K, ±0.03 eV):

O=C1NC(=O)C(OC(F)(F)F)N1

bond: radicals formed; bond dissociation enthalpy (eV)
C-F: O=C1NC(=O)C(O[C](F)F)N1 + [F]; 5.569
N-H: O=C1[N]C(=O)C(OC(F)(F)F)N1 + [H]; 5.221
N-H: O=C1[N]C(OC(F)(F)F)C(=O)N1 + [H]; 4.855
C-O: [O]C1NC(=O)NC1=O + F[C](F)F; 4.406
C-H: O=C1N[C](OC(F)(F)F)C(=O)N1 + [H]; 3.933
C-O: O=C1[CH]NC(=O)N1 + [O]C(F)(F)F; 3.534

O=C1NC(=O)C(c2ccc(C(F)(F)F)cc2)N1

N-H: O=C1[N]C(=O)C(c2ccc(C(F)(F)F)cc2)N1 + [H]; 5.208
C-F: O=C1NC(=O)C(c2ccc([C](F)F)cc2)N1 + [F]; 5.154
C-H: O=C1NC(=O)C(c2c[c]c(C(F)(F)F)cc2)N1 + [H]; 4.960
C-H: O=C1NC(=O)C(c2[c]cc(C(F)(F)F)cc2)N1 + [H]; 4.925
C-C: O=C1NC(=O)C(c2cc[c]cc2)N1 + F[C](F)F; 4.786
N-H: O=C1[N]C(c2ccc(C(F)(F)F)cc2)C(=O)N1 + [H]; 4.683
C-C: O=C1[CH]NC(=O)N1 + FC(F)(F)c1cc[c]cc1; 3.816
C-H: O=C1N[C](c2ccc(C(F)(F)F)cc2)C(=O)N1 + [H]; 3.273

O=C1NC(=O)C(c2ccc(Cl)cc2)N1

N-H: O=C1[N]C(=O)C(c2ccc(Cl)cc2)N1 + [H]; 5.196
C-H: O=C1NC(=O)C(c2c[c]c(Cl)cc2)N1 + [H]; 4.976
C-H: O=C1NC(=O)C(c2[c]cc(Cl)cc2)N1 + [H]; 4.909
N-H: O=C1[N]C(c2ccc(Cl)cc2)C(=O)N1 + [H]; 4.681
C-Cl: O=C1NC(=O)C(c2cc[c]cc2)N1 + [Cl]; 4.206
C-C: O=C1[CH]NC(=O)N1 + Clc1cc[c]cc1; 3.839
C-H: O=C1N[C](c2ccc(Cl)cc2)C(=O)N1 + [H]; 3.258

O=C1NC(=O)C(c2ccc([N+](=O)[O-])cc2)N1

N-H: O=C1[N]C(=O)C(c2ccc([N+](=O)[O-])cc2)N1 + [H]; 5.217
C-H: O=C1NC(=O)C(c2c[c]c([N+](=O)[O-])cc2)N1 + [H]; 5.017
C-H: O=C1NC(=O)C(c2[c]cc([N+](=O)[O-])cc2)N1 + [H]; 4.935
N-H: O=C1[N]C(c2ccc([N+](=O)[O-])cc2)C(=O)N1 + [H]; 4.686
C-C: O=C1[CH]NC(=O)N1 + O=[N+]([O-])c1cc[c]cc1; 3.816
C-H: O=C1N[C](c2ccc([N+](=O)[O-])cc2)C(=O)N1 + [H]; 3.259
C-N: O=C1NC(=O)C(c2cc[c]cc2)N1 + O=[N+][O-]; 3.172